## Enthalpies of isomers (calculated, isolated molecules, 298.15 K, ±0.2 kcal/mol)

### C3H6FNO2S

| isomer | ΔH relative to the lowest isomer listed (kcal/mol) |
| --- | --- |
| CS(=O)(=O)/C=N\CF | 5.9 |
| CS(=O)(=O)/C=N/CF | 0.0 |

### C8H14O2

| isomer | ΔH relative to the lowest isomer listed (kcal/mol) |
| --- | --- |
| C=C(C)/C=C(/O)CCCO | 2.7 |
| C=C(C)/C=C(\O)CCCO | 0.0 |

### C15H17N3O3S2

| isomer | ΔH relative to the lowest isomer listed (kcal/mol) |
| --- | --- |
| O=S(=O)(N[C@@H]1CSC[C@@H]2CCO[C@H]21)c1cnc2ccncc2c1 | 1.2 |
| O=S(=O)(N[C@@H]1CSC[C@H]2CCO[C@@H]21)c1cnc2ccncc2c1 | 0.3 |
| O=S(=O)(N[C@@H]1CSC[C@@H]2CCO[C@@H]21)c1cnc2ccncc2c1 | 0.1 |
| O=S(=O)(N[C@@H]1CSC[C@H]2CCO[C@H]21)c1cnc2ccncc2c1 | 0.0 |

### C13H22O2S

| isomer | ΔH relative to the lowest isomer listed (kcal/mol) |
| --- | --- |
| C(=C\[C@@H]1COCCCS1)/C[C@@H]1CCCOC1 | 2.1 |
| C(=C/[C@@H]1COCCCS1)/C[C@H]1CCCOC1 | 2.0 |
| C(=C/[C@@H]1COCCCS1)/C[C@@H]1CCCOC1 | 1.0 |
| C(=C\[C@@H]1COCCCS1)/C[C@H]1CCCOC1 | 0.0 |